**Conformers, computed (gas phase, atoms numbered as in the SMILES, hydrogens last, machine-learned potential, ±0.4 kJ/mol)**

NCCCN

conformer,shape,relative energy (kJ/mol)
1,H6-N1-C2-C3 178°; N1-C2-C3-C4 62°; C2-C3-C4-N5 -76°; C3-C4-N5-H14 64°; hydrogen bond N5-H···N1 2.27 Å,0.00
2,H6-N1-C2-C3 168°; N1-C2-C3-C4 52°; C2-C3-C4-N5 52°; C3-C4-N5-H14 180°,1.35
3,H6-N1-C2-C3 -170°; N1-C2-C3-C4 69°; C2-C3-C4-N5 68°; C3-C4-N5-H14 -169°,2.89
4,H6-N1-C2-C3 48°; N1-C2-C3-C4 -73°; C2-C3-C4-N5 65°; C3-C4-N5-H14 -177°; hydrogen bond N1-H···N5 2.29 Å,3.62
5,H6-N1-C2-C3 -178°; N1-C2-C3-C4 61°; C2-C3-C4-N5 180°; C3-C4-N5-H14 -67°,4.01

NCCCO

conformer,shape,relative energy (kJ/mol)
1,H6-N1-C2-C3 174°; N1-C2-C3-C4 -63°; C2-C3-C4-O5 68°; C3-C4-O5-H14 -47°; hydrogen bond O5-H···N1 2.00 Å,0.00
2,H6-N1-C2-C3 61°; N1-C2-C3-C4 42°; C2-C3-C4-O5 45°; C3-C4-O5-H14 -71°,8.14
3,H6-N1-C2-C3 78°; N1-C2-C3-C4 -56°; C2-C3-C4-O5 -56°; C3-C4-O5-H14 -177°,13.02
4,H6-N1-C2-C3 49°; N1-C2-C3-C4 -76°; C2-C3-C4-O5 63°; C3-C4-O5-H14 -180°; hydrogen bond N1-H···O5 2.24 Å,14.51
5,H6-N1-C2-C3 63°; N1-C2-C3-C4 177°; C2-C3-C4-O5 63°; C3-C4-O5-H14 179°,14.95

NCCCc1ccc([N+](=O)[O-])cc1

conformer,shape,relative energy (kJ/mol)
1,H14-N1-C2-C3 -67°; N1-C2-C3-C4 -58°; C2-C3-C4-C5 -61°; C3-C4-C5-C6 97°; C7-C8-N9-O10 -179°,0.00
2,H14-N1-C2-C3 -72°; N1-C2-C3-C4 -65°; C2-C3-C4-C5 178°; C3-C4-C5-C6 92°; C7-C8-N9-O10 -180°,3.41
3,H14-N1-C2-C3 -166°; N1-C2-C3-C4 -62°; C2-C3-C4-C5 -60°; C3-C4-C5-C6 -68°; C7-C8-N9-O10 -180°,5.28
4,H14-N1-C2-C3 -68°; N1-C2-C3-C4 180°; C2-C3-C4-C5 64°; C3-C4-C5-C6 70°; C7-C8-N9-O10 0°,5.41
5,H14-N1-C2-C3 58°; N1-C2-C3-C4 -180°; C2-C3-C4-C5 -180°; C3-C4-C5-C6 -89°; C7-C8-N9-O10 1°,5.42

NCCCc1ccccc1

conformer,shape,relative energy (kJ/mol)
1,H11-N1-C2-C3 -176°; N1-C2-C3-C4 61°; C2-C3-C4-C5 62°; C3-C4-C5-C6 -98°,0.00
2,H11-N1-C2-C3 75°; N1-C2-C3-C4 -61°; C2-C3-C4-C5 -58°; C3-C4-C5-C6 110°,2.56
3,H11-N1-C2-C3 69°; N1-C2-C3-C4 63°; C2-C3-C4-C5 180°; C3-C4-C5-C6 -90°,3.03
4,H11-N1-C2-C3 58°; N1-C2-C3-C4 -180°; C2-C3-C4-C5 -180°; C3-C4-C5-C6 88°,3.13
5,H11-N1-C2-C3 64°; N1-C2-C3-C4 178°; C2-C3-C4-C5 63°; C3-C4-C5-C6 -107°,3.61

NCCCl

conformer,shape,relative energy (kJ/mol)
1,H5-N1-C2-C3 178°; N1-C2-C3-Cl4 67°,0.00
2,H5-N1-C2-C3 59°; N1-C2-C3-Cl4 62°,0.22
3,H5-N1-C2-C3 -59°; N1-C2-C3-Cl4 180°,3.05
4,H5-N1-C2-C3 -77°; N1-C2-C3-Cl4 179°,4.14
5,H5-N1-C2-C3 169°; N1-C2-C3-Cl4 -67°,10.30

ethanolamine (NCCO)

conformer,shape,relative energy (kJ/mol)
1,H5-N1-C2-C3 164°; N1-C2-C3-O4 -57°; C2-C3-O4-H11 41°; hydrogen bond O4-H···N1 2.24 Å,0.00
2,H5-N1-C2-C3 158°; N1-C2-C3-O4 57°; C2-C3-O4-H11 -72°,6.93
3,H5-N1-C2-C3 60°; N1-C2-C3-O4 -65°; C2-C3-O4-H11 171°,7.07
4,H5-N1-C2-C3 -54°; N1-C2-C3-O4 -62°; C2-C3-O4-H11 68°,10.55
5,H5-N1-C2-C3 -61°; N1-C2-C3-O4 178°; C2-C3-O4-H11 63°,12.87